Electron affinities of radicals, computed (isolated molecules, 298.15 K, machine-learned potential, ±2 kJ/mol)

radical	anion	electron affinity (kJ/mol)
[O]c1ccnc(C(F)(F)F)n1	[O-]c1ccnc(C(F)(F)F)n1	384